Dissociation curves (calculated, gas phase, molecules kept rigid in the shapes that they have in contact, zero with the same shapes far apart, ±0.004 eV):

**BrC1=CCC1 and C (methane), Br···C**

distance (Å),interaction energy (eV)
3.96,-0.041
4.16,-0.063
4.36,-0.068
4.56,-0.065
4.76,-0.058
5.06,-0.046
5.36,-0.035
5.86,-0.021
6.36,-0.012
7.36,-0.005
8.36,-0.002
10.36,-0.001

**CCCC(=O)Cl and C1CCOC1 (tetrahydrofuran), C···O**

distance (Å),interaction energy (eV)
2.53,-0.136
2.73,-0.249
2.93,-0.274
3.13,-0.259
3.33,-0.228
3.63,-0.178
3.93,-0.134
4.43,-0.083
4.93,-0.053
5.93,-0.024
6.93,-0.013
8.93,-0.005

**Oc1ccn[nH]1 and C#C (acetylene), N···C**

distance (Å),interaction energy (eV)
2.73,-0.084
2.93,-0.188
3.13,-0.211
3.33,-0.198
3.53,-0.172
3.83,-0.131
4.13,-0.096
4.63,-0.057
5.13,-0.035
6.13,-0.014
7.13,-0.007
9.13,-0.002

**C=C(N)C1CC1 and ClC(Cl)Cl (chloroform), C···Cl**

distance (Å),interaction energy (eV)
3.46,-0.112
3.66,-0.221
3.86,-0.246
4.06,-0.232
4.26,-0.204
4.56,-0.158
4.86,-0.119
5.36,-0.073
5.86,-0.046
6.86,-0.021
7.86,-0.011
9.86,-0.004

**OC1CC1 and C=C (ethylene), H···C**

distance (Å),interaction energy (eV)
2.09,-0.064
2.29,-0.127
2.49,-0.142
2.69,-0.134
2.89,-0.117
3.19,-0.089
3.49,-0.065
3.99,-0.039
4.49,-0.023
5.49,-0.009
6.49,-0.004
8.49,-0.001

**O=C1C[C@@H]1O and Fc1ccccc1 (fluorobenzene), C···C**

distance (Å),interaction energy (eV)
2.91,-0.130
3.11,-0.245
3.31,-0.271
3.51,-0.256
3.71,-0.226
4.01,-0.175
4.31,-0.132
4.81,-0.081
5.31,-0.051
6.31,-0.022
7.31,-0.011
9.31,-0.004